Electron affinities of radicals (calculated, gas phase, 298.15 K, from a machine-learned potential, ±2 kJ/mol):

radical,anion,electron affinity (kJ/mol)
N#Cc1cccc2ccc([NH])cc12,N#Cc1cccc2ccc([NH-])cc12,231